Electron affinities of radicals, calculated (isolated molecules, 298.15 K, from a machine-learned potential, ±0.5 kcal/mol):

{"radical": "COC(=O)C(N)C(=O)NCC[NH]", "anion": "COC(=O)C(N)C(=O)NCC[NH-]", "electron_affinity_kcal_per_mol": 36.0}
{"radical": "COC(=O)[C](N)C(=O)NCCN", "anion": "COC(=O)[C-](N)C(=O)NCCN", "electron_affinity_kcal_per_mol": 40.4}
{"radical": "COC(=O)C([NH])C(=O)NCCN", "anion": "COC(=O)C([NH-])C(=O)NCCN", "electron_affinity_kcal_per_mol": 45.7}
{"radical": "CCc1cc([S])cc(C(F)(F)F)c1", "anion": "CCc1cc([S-])cc(C(F)(F)F)c1", "electron_affinity_kcal_per_mol": 62.9}
{"radical": "COC(=O)C(N)C(=O)[N]CCN", "anion": "COC(=O)C(N)C(=O)[N-]CCN", "electron_affinity_kcal_per_mol": 73.9}